# Bonds broken and formed, computed (isolated molecules, 298.15 K, bond dissociation enthalpies in kJ/mol, machine-learned potential, ±2 kJ/mol)

C=CCC(C=C)CC(C=C)C(F)(F)F + Br (hydrogen bromide) → C=CC(Br)C(F)(F)F + C=CCC(C)C=C; broken C-C in C=CCC(C=C)CC(C=C)C(F)(F)F 327.7, Br-H in Br (hydrogen bromide) 364.7; formed C-Br in C=CC(Br)C(F)(F)F 224.4, C-H in C=CCC(C)C=C 428.0; ΔH 692.4 - 652.4 = 40.0 kJ/mol

C=CCC(C=C)CC(C=C)CC=C + Cl (hydrogen chloride) → C=CCCl + C=CCCC(C=C)CC=C; broken C-C in C=CCC(C=C)CC(C=C)CC=C 247.1, Cl-H in Cl (hydrogen chloride) 431.1; formed C-Cl in C=CCCl 290.4, C-H in C=CCCC(C=C)CC=C 356.6; ΔH 678.2 - 647.0 = 31.2 kJ/mol